## Conformers of CN[C@@]1(OC)CCC[C@@H]2NCCC[C@H]21, calculated (gas phase, atoms numbered as in the SMILES, hydrogens last, from a machine-learned potential, ±0.4 kJ/mol)

| conformer | shape | energy above the lowest (kJ/mol) |
| --- | --- | --- |
| 1 | C1-N2-C3-O4 -63°; N2-C3-O4-C5 -174°; N2 on C3 axial; O4 on C3 equatorial; N10 on C9 equatorial; C13 on C14 equatorial; C8 on C9 equatorial; C3 on C14 equatorial | 0.00 |
| 2 | C1-N2-C3-O4 -61°; N2-C3-O4-C5 99°; N2 on C3 axial; O4 on C3 equatorial; N10 on C9 equatorial; C13 on C14 equatorial; C8 on C9 equatorial; C3 on C14 equatorial | 8.95 |
| 3 | C1-N2-C3-O4 -69°; N2-C3-O4-C5 -43°; N2 on C3 axial; O4 on C3 equatorial; N10 on C9 equatorial; C13 on C14 equatorial; C8 on C9 equatorial; C3 on C14 equatorial | 13.86 |
| 4 | C1-N2-C3-O4 30°; N2-C3-O4-C5 -171°; N2 on C3 axial; O4 on C3 equatorial; N10 on C9 equatorial; C13 on C14 equatorial; C8 on C9 equatorial; C3 on C14 equatorial | 14.84 |
| 5 | C1-N2-C3-O4 -166°; N2-C3-O4-C5 63°; N2 on C3 axial; O4 on C3 equatorial; N10 on C9 equatorial; C13 on C14 equatorial; C8 on C9 equatorial; C3 on C14 equatorial | 18.76 |